Computed deprotonation enthalpies (isolated molecules, 298.15 K, ±2 kJ/mol):

CC(C)(C)CC(N)=S

ion formed: atom | deprotonation enthalpy (kJ/mol)
CC(C)(C)CC([NH-])=S: N | 1440

CC(C)C(=S)CC(=O)O

CC(C)C(=S)[CH-]C(=O)O: C | 1336
CC(C)C(=S)CC(=O)[O-]: O | 1395